# Bond lengths and angles, computed (gas phase, atoms numbered as in the SMILES, hydrogens last)

## OB(O)n1ccc(NCc2cccc(Oc3c[nH]cn3)c2)c1

bond,length (Å)
O1-B2,1.362
B2-O3,1.371
B2-N4,1.435
N4:C5,1.383
C5:C6,1.363
C6:C7,1.434
C7-N8,1.403
N8-C9,1.472
C9-C10,1.508
C10:C11,1.392
C11:C12,1.394
C12:C13,1.386
C13:C14,1.392
C14-O15,1.375
O15-C16,1.364
C16:C17,1.367
C17:N18,1.374
N18:C19,1.355
C19:N20,1.316
C14:C21,1.387
C7:C22,1.367
C22:N4,1.396
C21:C10,1.397
N20:C16,1.362
O1-H23,0.957
O3-H24,0.959
C5-H25,1.075
C6-H26,1.076
N8-H27,1.011
C9-H28,1.089
C9-H29,1.089
C11-H30,1.082
C12-H31,1.081
C13-H32,1.080
C17-H33,1.074
N18-H34,1.007
C19-H35,1.076
C21-H36,1.080
C22-H37,1.077

angle,value (degrees)
O1-B2-O3,118.6
O1-B2-N4,123.4
O3-B2-N4,118.0
B2-N4-C5,125.8
B2-N4-C22,126.7
C5-N4-C22,107.4
N4-C5-C6,109.4
C5-C6-C7,107.3
C6-C7-N8,125.0
C6-C7-C22,107.1
N8-C7-C22,127.9
C7-N8-C9,115.3
N8-C9-C10,113.7
C9-C10-C11,120.8

## C=C/C=C(/C)C(=O)c1ccco1

bond,length (Å)
C1=C2,1.339
C2-C3,1.454
C3=C4,1.344
C4-C5,1.499
C4-C6,1.499
C6=O7,1.217
C6-C8,1.465
C8:C9,1.367
C9:C10,1.423
C10:C11,1.360
C11:O12,1.349
O12:C8,1.361
C1-H13,1.082
C1-H14,1.080
C2-H15,1.082
C3-H16,1.086
C5-H17,1.089
C5-H18,1.091
C5-H19,1.088
C9-H20,1.076
C10-H21,1.075
C11-H22,1.075

angle,value (degrees)
C1-C2-C3,122.5
C2-C3-C4,126.8
C3-C4-C5,122.7
C3-C4-C6,123.1
C5-C4-C6,114.0
C4-C6-O7,120.6
C4-C6-C8,117.6
O7-C6-C8,121.7
C6-C8-C9,132.4
C6-C8-O12,117.4
C9-C8-O12,110.1
C8-C9-C10,106.3
C9-C10-C11,105.7
C10-C11-O12,111.2

## C=C/C=C(\C)C(=O)c1ccco1

bond,length (Å)
C1=C2,1.340
C2-C3,1.450
C3=C4,1.350
C4-C5,1.499
C4-C6,1.485
C6=O7,1.222
C6-C8,1.475
C8:C9,1.363
C9:C10,1.424
C10:C11,1.358
C11:O12,1.354
O12:C8,1.367
C1-H13,1.080
C1-H14,1.082
C2-H15,1.081
C3-H16,1.082
C5-H17,1.085
C5-H18,1.089
C5-H19,1.089
C9-H20,1.075
C10-H21,1.075
C11-H22,1.074

angle,value (degrees)
C1-C2-C3,121.9
C2-C3-C4,126.3
C3-C4-C5,125.2
C3-C4-C6,120.6
C5-C4-C6,113.9
C4-C6-O7,120.0
C4-C6-C8,122.5
O7-C6-C8,117.5
C6-C8-C9,128.5
C6-C8-O12,121.5
C9-C8-O12,110.0
C8-C9-C10,106.4
C9-C10-C11,105.9
C10-C11-O12,110.9

## C=CCCO/C=C/c1ccc(C(F)(F)F)cc1

bond,length (Å)
C1=C2,1.332
C2-C3,1.497
C3-C4,1.515
C4-O5,1.423
O5-C6,1.348
C6=C7,1.341
C7-C8,1.466
C8:C9,1.399
C9:C10,1.387
C10:C11,1.390
C11-C12,1.497
C12-F13,1.343
C12-F14,1.337
C12-F15,1.339
C11:C16,1.391
C16:C17,1.386
C17:C8,1.400
C1-H18,1.080
C1-H19,1.082
C2-H20,1.083
C3-H21,1.092
C3-H22,1.091
C4-H23,1.093
C4-H24,1.093
C6-H25,1.081
C7-H26,1.081
C9-H27,1.082
C10-H28,1.080
C16-H29,1.080
C17-H30,1.081

angle,value (degrees)
C1-C2-C3,123.9
C2-C3-C4,112.6
C3-C4-O5,107.7
C4-O5-C6,116.6
O5-C6-C7,127.4
C6-C7-C8,123.2
C7-C8-C9,119.0
C7-C8-C17,122.9
C9-C8-C17,118.1
C8-C9-C10,121.3
C9-C10-C11,119.7
C10-C11-C12,119.7
C10-C11-C16,120.0
C12-C11-C16,120.3

## C=CCCO/C=C\c1ccc(C(F)(F)F)cc1

bond,length (Å)
C1=C2,1.331
C2-C3,1.497
C3-C4,1.522
C4-O5,1.425
O5-C6,1.353
C6=C7,1.341
C7-C8,1.461
C8:C9,1.404
C9:C10,1.385
C10:C11,1.393
C11-C12,1.497
C12-F13,1.336
C12-F14,1.341
C12-F15,1.342
C11:C16,1.388
C16:C17,1.388
C17:C8,1.400
C1-H18,1.080
C1-H19,1.083
C2-H20,1.085
C3-H21,1.093
C3-H22,1.092
C4-H23,1.088
C4-H24,1.094
C6-H25,1.086
C7-H26,1.082
C9-H27,1.077
C10-H28,1.081
C16-H29,1.080
C17-H30,1.082

angle,value (degrees)
C1-C2-C3,123.9
C2-C3-C4,112.1
C3-C4-O5,111.3
C4-O5-C6,114.3
O5-C6-C7,124.2
C6-C7-C8,129.0
C7-C8-C9,123.8
C7-C8-C17,118.0
C9-C8-C17,118.2
C8-C9-C10,120.5
C9-C10-C11,120.4
C10-C11-C12,118.9
C10-C11-C16,120.0
C12-C11-C16,121.1

## Cc1cccn1Cc1nc([C@H](O)C(N)=O)cnc1C(F)F

bond,length (Å)
C1-C2,1.489
C2:C3,1.376
C3:C4,1.423
C4:C5,1.371
C5:N6,1.374
N6-C7,1.440
C7-C8,1.517
C8:N9,1.329
N9:C10,1.332
C10-C11,1.509
C11-O12,1.393
C11-C13,1.543
C13-N14,1.339
C13=O15,1.221
C10:C16,1.392
C16:N17,1.333
N17:C18,1.331
C18-C19,1.501
C19-F20,1.361
C19-F21,1.362
N6:C2,1.375
C18:C8,1.398
C1-H22,1.091
C1-H23,1.087
C1-H24,1.091
C3-H25,1.077
C4-H26,1.076
C5-H27,1.076
C7-H28,1.090
C7-H29,1.087
C11-H30,1.096
O12-H31,0.973
N14-H32,1.009
N14-H33,1.004
C16-H34,1.079
C19-H35,1.086

angle,value (degrees)
C1-C2-C3,130.4
C1-C2-N6,122.2
C3-C2-N6,107.4
C2-C3-C4,107.8
C3-C4-C5,107.0
C4-C5-N6,108.2
C5-N6-C7,123.7
C5-N6-C2,109.5
C7-N6-C2,125.6
N6-C7-C8,111.5
C7-C8-N9,116.5
C7-C8-C18,123.6
N9-C8-C18,119.9
C8-N9-C10,118.4